**Computed heats of reaction (isolated molecules, 298.15 K, machine-learned potential, ±0.03 eV)**

reaction	reaction enthalpy (eV)	Gibbs energy of reaction (eV)
CC(CC=O)CN(C)C + C = C=O + CCC(C)CN(C)C	0.532	0.472
CC(=O)OC1CCN(O)C1 + ClCl = CC(=O)OC1CCN(O)C1Cl + Cl	-1.343	-1.311